Distorted molecules: calculated positions (Å) and forces (kJ/mol/Å, ±0.9); atoms in the order of the SMILES, hydrogens last

## C=C[C@@H](OC/C=C\N)SC

Energy above the relaxed shape: 224.9 kJ/mol

atom,x (Å),y (Å),z (Å),Fx (kJ/mol/Å),Fy (kJ/mol/Å),Fz (kJ/mol/Å)
C1,0.882,-1.219,-2.657,-154.8,306.5,-5.8
C2,0.980,-1.670,-1.409,-428.9,723.2,-186.4
C3,0.337,-0.800,-0.334,493.3,-611.3,264.1
O4,-0.313,-1.668,0.514,-134.4,-159.9,126.4
C5,-1.125,-1.138,1.616,-105.0,24.7,-232.5
C6,-2.227,-0.245,1.008,276.7,12.0,217.7
C7,-2.110,1.084,1.021,440.3,-145.9,91.6
N8,-0.929,1.893,1.205,212.8,-576.5,31.0
S9,1.734,-0.159,0.672,-7.4,40.8,30.6
C10,2.144,1.239,-0.359,115.8,-22.5,-80.4
H11,0.319,-0.183,-2.857,122.5,-236.1,38.2
H12,1.303,-1.666,-3.511,44.8,-60.9,-74.2
H13,1.416,-2.489,-1.240,314.8,-592.8,196.9
H14,-0.200,-0.063,-0.615,-355.1,490.3,-236.9
H15,-1.607,-1.975,2.149,59.8,12.3,-51.2
H16,-0.472,-0.613,2.273,36.4,50.3,63.8
H17,-3.100,-0.730,0.738,-155.5,-53.3,-57.8
H18,-2.835,1.639,0.686,-396.9,282.9,-166.3
H19,-1.117,2.730,1.606,-60.0,281.9,145.3
H20,-0.086,1.343,1.735,-256.4,179.4,-166.2
H21,2.444,0.799,-1.356,-47.8,77.9,80.2
H22,1.320,1.980,-0.440,66.2,-44.1,11.3
H23,3.083,1.629,0.095,-80.9,20.9,-39.7

## Fc1ccc(CC#COC(F)(F)F)cc1

Energy above the relaxed shape: 148.2 kJ/mol

atom,x (Å),y (Å),z (Å),Fx (kJ/mol/Å),Fy (kJ/mol/Å),Fz (kJ/mol/Å)
F1,1.078,-3.285,2.978,54.9,-97.5,143.4
C2,1.062,-2.512,1.929,-43.6,65.6,-68.6
C3,2.102,-1.669,1.616,53.2,-120.3,217.7
C4,1.962,-0.881,0.536,105.2,203.7,-212.4
C5,0.837,-0.905,-0.290,86.5,43.5,107.4
C6,0.655,-0.023,-1.463,249.7,267.1,-45.5
C7,0.032,1.331,-1.122,397.9,-843.0,-245.6
C8,-0.527,2.269,-0.813,-523.5,689.1,149.5
O9,-1.255,3.364,-0.618,150.5,99.4,5.2
C10,-2.637,3.423,-0.813,356.9,-205.1,287.3
F11,-2.912,3.128,-2.021,-129.7,64.2,-155.7
F12,-2.944,4.605,-0.353,-99.9,-4.7,-93.9
F13,-3.095,2.461,-0.014,-149.7,19.0,-1.9
C14,-0.150,-1.729,0.143,-413.6,38.3,-515.4
C15,-0.084,-2.540,1.168,12.0,-289.6,334.0
H16,2.977,-1.647,2.272,-26.3,6.2,-38.3
H17,2.804,-0.208,0.309,-49.2,-24.4,-8.2
H18,0.232,-0.514,-2.333,-51.5,12.7,17.0
H19,1.726,0.262,-1.804,-149.2,-47.4,30.8
H20,-1.075,-1.855,-0.571,157.4,47.3,143.9
H21,-0.813,-3.307,1.484,11.9,75.9,-50.9

## C=C[C@@H](NC(C)=O)OC(=O)COc1ccccc1

Energy above the relaxed shape: 637.7 kJ/mol

atom,x (Å),y (Å),z (Å),Fx (kJ/mol/Å),Fy (kJ/mol/Å),Fz (kJ/mol/Å)
C1,-1.484,1.918,-1.924,-541.5,27.0,-31.8
C2,-0.719,0.927,-1.616,-222.7,-433.3,63.6
C3,-1.123,-0.549,-1.280,-255.1,40.5,149.5
N4,-0.649,-1.594,-2.122,107.2,1186.5,239.2
C5,-1.079,-2.691,-2.189,-900.8,-1180.8,522.1
C6,-0.346,-3.744,-2.808,25.5,-439.5,30.0
O7,-2.097,-3.045,-1.411,248.3,111.5,-301.0
O8,-0.666,-0.845,0.284,67.2,27.8,-569.3
C9,-1.461,-0.192,1.026,-284.6,-69.9,367.8
O10,-2.591,0.232,0.891,28.9,65.9,-158.7
C11,-1.039,-0.402,2.437,103.1,-232.5,147.6
O12,0.355,-0.598,2.512,147.2,229.0,-12.5
C13,1.101,0.583,2.161,-845.3,16.7,39.3
C14,0.536,1.859,1.854,-840.5,-722.5,146.0
C15,1.210,2.854,1.567,841.1,549.5,-215.7
C16,2.641,2.797,1.487,87.7,-582.4,198.5
C17,3.287,1.441,1.867,-393.1,553.4,-137.4
C18,2.343,0.484,2.208,940.4,-230.8,77.9
H19,-1.179,2.889,-2.235,47.5,35.8,-4.6
H20,-2.674,1.739,-1.920,275.6,54.4,13.9
H21,0.250,0.992,-1.722,499.2,67.4,-21.2
H22,-2.223,-0.748,-1.244,89.2,65.0,28.1
H23,0.207,-1.451,-2.384,572.7,96.2,-231.9
H24,0.464,-3.412,-3.337,180.8,96.5,-188.6
H25,0.218,-4.442,-2.018,-177.6,139.7,-126.4
H26,-1.022,-4.386,-3.456,93.5,71.8,90.7
H27,-1.394,-1.447,2.818,-5.2,195.0,-80.6
H28,-1.343,0.382,3.105,-47.5,30.7,16.5
H29,-0.631,2.007,1.744,226.0,-61.8,48.7
H30,0.896,3.758,1.219,-169.6,216.9,-45.7
H31,3.334,3.544,1.309,58.6,169.8,-56.9
H32,4.337,1.382,1.888,86.0,-47.7,13.3
H33,2.812,-0.420,2.578,-42.2,-45.6,-10.8

## O=C[C@@H]1COOO1

Energy above the relaxed shape: 25.6 kJ/mol

atom,x (Å),y (Å),z (Å),Fx (kJ/mol/Å),Fy (kJ/mol/Å),Fz (kJ/mol/Å)
O1,-0.915,1.831,1.062,1.6,-2.2,1.5
C2,-0.289,0.820,1.250,0.0,2.0,-1.8
C3,0.570,0.189,0.170,24.5,38.1,37.1
C4,-0.234,-0.075,-1.125,-21.7,320.1,60.6
O5,-0.230,-1.382,-1.219,-10.5,-494.1,-73.5
O6,-0.100,-1.896,0.146,8.0,69.3,-38.6
O7,1.024,-1.090,0.560,-4.9,5.2,8.0
H8,-0.288,0.290,2.218,-0.4,0.5,-1.3
H9,1.453,0.804,-0.001,2.3,-1.4,5.0
H10,0.255,0.301,-2.017,5.2,24.0,-3.0
H11,-1.245,0.319,-1.037,-4.1,38.5,6.0